Enthalpies of homolysis (calculated, gas phase, 298.15 K, from a machine-learned potential, ±0.5 kcal/mol)

N#Cc1cc(-c2ccccc2)on1:

bond	radicals formed	enthalpy of homolysis (kcal/mol)
C-C	[C]#N + [c]1cc(-c2ccccc2)on1	133.3
C-C	N#Cc1c[c]on1 + [c]1ccccc1	128.0
C-H	N#Cc1[c]c(-c2ccccc2)on1 + [H]	122.5
C-H	N#Cc1cc(-c2[c]cccc2)on1 + [H]	113.1
C-H	N#Cc1cc(-c2c[c]ccc2)on1 + [H]	113.3
C-H	N#Cc1cc(-c2cc[c]cc2)on1 + [H]	113.3

c1nc2cnncc2o1:

bond	radicals formed	enthalpy of homolysis (kcal/mol)
C-H	[c]1nc2cnncc2o1 + [H]	119.2
C-H	[c]1nncc2ocnc12 + [H]	109.6
C-H	[c]1nncc2ncoc12 + [H]	109.2

C=Cc1ccc([N+](=O)[O-])cc1:

bond	radicals formed	enthalpy of homolysis (kcal/mol)
C-C	[CH]=C + O=[N+]([O-])c1cc[c]cc1	116.6
C-H	[CH]=Cc1ccc([N+](=O)[O-])cc1 + [H]	111.0
C-H	C=[C]c1ccc([N+](=O)[O-])cc1 + [H]	102.0
C-H	C=Cc1[c]cc([N+](=O)[O-])cc1 + [H]	112.8
C-H	C=Cc1c[c]c([N+](=O)[O-])cc1 + [H]	115.5
C-N	C=Cc1cc[c]cc1 + O=[N+][O-]	74.1